**Bond dissociation enthalpy by substituent, computed (gas phase, 298.15 K, ±2 kJ/mol)**

| substituent | molecule | product | bond dissociation enthalpy (kJ/mol) |
| --- | --- | --- | --- |
| bromo | CC(C)c1cc2cccc(Br)c2[nH]1 | CC(C)C1=Cc2cccc(Br)c2[N]1 + [H] | 388 |
| ethyl | CCc1cccc2cc(C(C)C)[nH]c12 | CCc1cccc2c1[N]C(C(C)C)=C2 + [H] | 377 |
| acetoxy | CC(=O)Oc1cccc2cc(C(C)C)[nH]c12 | CC(=O)Oc1cccc2c1[N]C(C(C)C)=C2 + [H] | 387 |
| amino | CC(C)c1cc2cccc(N)c2[nH]1 | CC(C)C1=Cc2cccc(N)c2[N]1 + [H] | 357 |
| methylthio | CSc1cccc2cc(C(C)C)[nH]c12 | CSc1cccc2c1[N]C(C(C)C)=C2 + [H] | 383 |
| nitro | CC(C)c1cc2cccc([N+](=O)[O-])c2[nH]1 | CC(C)C1=Cc2cccc([N+](=O)[O-])c2[N]1 + [H] | 424 |
| chloro | CC(C)c1cc2cccc(Cl)c2[nH]1 | CC(C)C1=Cc2cccc(Cl)c2[N]1 + [H] | 388 |
| ethynyl | C#Cc1cccc2cc(C(C)C)[nH]c12 | C#Cc1cccc2c1[N]C(C(C)C)=C2 + [H] | 393 |

| substituent | molecule | product | bond dissociation enthalpy (kJ/mol) |
| --- | --- | --- | --- |
| methoxy | COc1ccc(F)[nH]1 | COC1=CC=C(F)[N]1 + [H] | 303 |
| formyl | O=Cc1ccc(F)[nH]1 | O=CC1=CC=C(F)[N]1 + [H] | 378 |
| methylsulfonyl | CS(=O)(=O)c1ccc(F)[nH]1 | CS(=O)(=O)C1=CC=C(F)[N]1 + [H] | 375 |
| H | Fc1ccc[nH]1 | FC1=CC=C[N]1 + [H] | 360 |
| dimethylphosphino | CP(C)c1ccc(F)[nH]1 | CP(C)C1=CC=C(F)[N]1 + [H] | 361 |
| ethyl | CCc1ccc(F)[nH]1 | CCC1=CC=C(F)[N]1 + [H] | 345 |
| acetamido | CC(=O)Nc1ccc(F)[nH]1 | CC(=O)NC1=CC=C(F)[N]1 + [H] | 321 |
| acetoxy | CC(=O)Oc1ccc(F)[nH]1 | CC(=O)OC1=CC=C(F)[N]1 + [H] | 334 |

| substituent | molecule | product | bond dissociation enthalpy (kJ/mol) |
| --- | --- | --- | --- |
| methylsulfonyloxy | CS(=O)(=O)OCC(=O)NCF | CS(=O)(=O)OCC([NH])=O + [CH2]F | 430 |
| methoxycarbonyl | COC(=O)CC(=O)NCF | COC(=O)CC([NH])=O + [CH2]F | 433 |
| acetamido | CC(=O)NCC(=O)NCF | CC(=O)NCC([NH])=O + [CH2]F | 432 |
| isopropyl | CC(C)CC(=O)NCF | CC(C)CC([NH])=O + [CH2]F | 419 |
| propynyl | CC#CCC(=O)NCF | CC#CCC([NH])=O + [CH2]F | 433 |
| benzyl | O=C(CCc1ccccc1)NCF | [NH]C(=O)CCc1ccccc1 + [CH2]F | 419 |
| methylthio | CSCC(=O)NCF | CSCC([NH])=O + [CH2]F | 430 |
| methyl | CCC(=O)NCF | CCC([NH])=O + [CH2]F | 417 |